## Deprotonation enthalpies, calculated (isolated molecules, 298.15 K, machine-learned potential, ±1.8 kJ/mol)

### C#CCC=[N+]=[N-]

| ion formed | atom | deprotonation enthalpy (kJ/mol) |
| --- | --- | --- |
| [C-]#CCC=[N+]=[N-] | C | 1566 |

### CSC1CNCN1

| ion formed | atom | deprotonation enthalpy (kJ/mol) |
| --- | --- | --- |
| CSC1C[N-]CN1 | N | 1595 |